**Bond lengths and angles (calculated, isolated molecules, atoms numbered as in the SMILES, hydrogens last)**

**COC(=O)C[C@@H](C)[C@@H]1NC[C@@H]2CC[C@H](B(O)O)C[C@@H]2[C@@H]1C(C)(C)C**

bond: length (Å)
- C1-O2: 1.430
- O2-C3: 1.349
- C3=O4: 1.205
- C3-C5: 1.503
- C5-C6: 1.535
- C6-C7: 1.523
- C6-C8: 1.544
- C8-N9: 1.474
- N9-C10: 1.459
- C10-C11: 1.523
- C11-C12: 1.527
- C12-C13: 1.525
- C13-C14: 1.528
- C14-B15: 1.578
- B15-O16: 1.368
- B15-O17: 1.363
- C14-C18: 1.537
- C18-C19: 1.530
- C19-C20: 1.551
- C20-C21: 1.561
- C21-C22: 1.533
- C21-C23: 1.535
- C21-C24: 1.535
- C20-C8: 1.565
- C19-C11: 1.536

angle: value (degrees)
- C1-O2-C3: 114.4
- O2-C3-O4: 122.7
- O2-C3-C5: 111.5
- O4-C3-C5: 125.8
- C3-C5-C6: 112.9
- C5-C6-C7: 109.3
- C5-C6-C8: 107.8
- C7-C6-C8: 117.7
- C6-C8-N9: 110.7
- C6-C8-C20: 121.5
- N9-C8-C20: 112.7
- C8-N9-C10: 116.6
- N9-C10-C11: 113.0
- C10-C11-C12: 113.3

**COC(=O)C[C@@H](C)[C@@H]1NC[C@H]2CC[C@@H](B(O)O)C[C@@H]2[C@@H]1C(C)(C)C**

bond: length (Å)
- C1-O2: 1.435
- O2-C3: 1.347
- C3=O4: 1.205
- C3-C5: 1.507
- C5-C6: 1.542
- C6-C7: 1.531
- C6-C8: 1.537
- C8-N9: 1.462
- N9-C10: 1.462
- C10-C11: 1.524
- C11-C12: 1.528
- C12-C13: 1.524
- C13-C14: 1.533
- C14-B15: 1.582
- B15-O16: 1.362
- B15-O17: 1.372
- C14-C18: 1.534
- C18-C19: 1.529
- C19-C20: 1.555
- C20-C21: 1.570
- C21-C22: 1.532
- C21-C23: 1.532
- C21-C24: 1.536
- C20-C8: 1.550
- C19-C11: 1.538

angle: value (degrees)
- C1-O2-C3: 114.1
- O2-C3-O4: 122.8
- O2-C3-C5: 112.4
- O4-C3-C5: 124.8
- C3-C5-C6: 112.6
- C5-C6-C7: 110.2
- C5-C6-C8: 111.2
- C7-C6-C8: 110.5
- C6-C8-N9: 112.7
- C6-C8-C20: 120.3
- N9-C8-C20: 107.9
- C8-N9-C10: 108.9
- N9-C10-C11: 111.7
- C10-C11-C12: 110.0

**COC(=O)C[C@@H](C)[C@@H]1NC[C@H]2CC[C@@H](B(O)O)C[C@@H]2[C@H]1C(C)(C)C**

bond: length (Å)
- C1-O2: 1.430
- O2-C3: 1.346
- C3=O4: 1.206
- C3-C5: 1.502
- C5-C6: 1.530
- C6-C7: 1.525
- C6-C8: 1.548
- C8-N9: 1.474
- N9-C10: 1.454
- C10-C11: 1.509
- C11-C12: 1.522
- C12-C13: 1.525
- C13-C14: 1.534
- C14-B15: 1.582
- B15-O16: 1.363
- B15-O17: 1.370
- C14-C18: 1.537
- C18-C19: 1.531
- C19-C20: 1.555
- C20-C21: 1.564
- C21-C22: 1.532
- C21-C23: 1.532
- C21-C24: 1.529
- C20-C8: 1.560
- C19-C11: 1.527

angle: value (degrees)
- C1-O2-C3: 114.5
- O2-C3-O4: 122.9
- O2-C3-C5: 111.4
- O4-C3-C5: 125.7
- C3-C5-C6: 112.1
- C5-C6-C7: 111.3
- C5-C6-C8: 112.6
- C7-C6-C8: 113.1
- C6-C8-N9: 108.1
- C6-C8-C20: 114.1
- N9-C8-C20: 116.4
- C8-N9-C10: 119.5
- N9-C10-C11: 108.7
- C10-C11-C12: 113.6

**COC(=O)C[C@@H](C)O[C@@H]1CCOC1**

bond: length (Å)
- C1-O2: 1.432
- O2-C3: 1.339
- C3=O4: 1.206
- C3-C5: 1.506
- C5-C6: 1.517
- C6-C7: 1.517
- C6-O8: 1.422
- O8-C9: 1.422
- C9-C10: 1.528
- C10-C11: 1.517
- C11-O12: 1.422
- O12-C13: 1.425
- C13-C9: 1.532

angle: value (degrees)
- C1-O2-C3: 114.4
- O2-C3-O4: 123.4
- O2-C3-C5: 112.0
- O4-C3-C5: 124.6
- C3-C5-C6: 110.6
- C5-C6-C7: 111.7
- C5-C6-O8: 105.7
- C7-C6-O8: 110.8
- C6-O8-C9: 114.4
- O8-C9-C10: 111.6
- O8-C9-C13: 107.2
- C10-C9-C13: 102.9
- C9-C10-C11: 101.0
- C10-C11-O12: 104.3

**COC(=O)C[C@@H](C)O[C@H]1CCOC1**

bond: length (Å)
- C1-O2: 1.436
- O2-C3: 1.335
- C3=O4: 1.208
- C3-C5: 1.505
- C5-C6: 1.522
- C6-C7: 1.515
- C6-O8: 1.423
- O8-C9: 1.417
- C9-C10: 1.519
- C10-C11: 1.524
- C11-O12: 1.432
- O12-C13: 1.426
- C13-C9: 1.521

angle: value (degrees)
- C1-O2-C3: 114.2
- O2-C3-O4: 123.8
- O2-C3-C5: 112.7
- O4-C3-C5: 123.5
- C3-C5-C6: 108.2
- C5-C6-C7: 112.6
- C5-C6-O8: 106.0
- C7-C6-O8: 110.4
- C6-O8-C9: 115.4
- O8-C9-C10: 106.3
- O8-C9-C13: 112.0
- C10-C9-C13: 100.8
- C9-C10-C11: 101.4
- C10-C11-O12: 106.0

**COC(=O)C[C@@H](C)c1cccc2ccccc12**

bond: length (Å)
- C1-O2: 1.432
- O2-C3: 1.342
- C3=O4: 1.206
- C3-C5: 1.505
- C5-C6: 1.533
- C6-C7: 1.524
- C6-C8: 1.513
- C8:C9: 1.374
- C9:C10: 1.413
- C10:C11: 1.367
- C11:C12: 1.417
- C12:C13: 1.417
- C13:C14: 1.370
- C14:C15: 1.410
- C15:C16: 1.373
- C16:C17: 1.420
- C17:C8: 1.433
- C17:C12: 1.421

angle: value (degrees)
- C1-O2-C3: 114.4
- O2-C3-O4: 123.3
- O2-C3-C5: 111.8
- O4-C3-C5: 124.9
- C3-C5-C6: 112.1
- C5-C6-C7: 109.9
- C5-C6-C8: 109.4
- C7-C6-C8: 114.2
- C6-C8-C9: 121.5
- C6-C8-C17: 119.7
- C9-C8-C17: 118.7
- C8-C9-C10: 121.8
- C9-C10-C11: 120.2
- C10-C11-C12: 120.2